Reaction thermochemistry, calculated (isolated molecules, 298.15 K, ±0.03 eV)

reaction: reaction enthalpy (eV); ΔG (eV)
COC(=O)CCC(C)O + chlorine, ClCl ⇌ COC(=O)CCC(O)CCl + hydrogen chloride, Cl: -1.266; -1.266
COC(=O)CCC(C)OC(C)=O + methane, C ⇌ CCCC(C)OC(C)=O + methyl formate, COC=O: 0.457; 0.324
COC(=O)CCC(C)c1ccccc1 + nitric acid, O[N+](=O)[O-] ⇌ COC(=O)CCC(C)c1ccccc1[N+](=O)[O-] + water, O: -1.235; -1.137